Relaxed molecules: computed positions (Å); atoms in no particular order

atom	x (Å)	y (Å)	z (Å)
H1	-2.190	0.134	1.245
H2	-2.078	-0.525	-2.593
H3	2.464	-1.336	1.051
N4	1.097	0.854	0.156
P5	-0.891	-0.973	-0.519
H6	-0.813	-0.760	1.895
H7	-2.247	-1.643	1.372
H8	3.155	0.775	0.241
O9	0.008	2.077	1.753
H10	1.990	1.638	1.818
H11	0.197	0.848	-1.716
C12	-2.366	-0.608	-1.546
H13	-0.793	1.473	-0.380
H14	1.767	-1.722	-0.370
H15	2.455	0.360	-1.321
C16	2.350	0.225	-0.245
N17	2.507	-1.177	0.054
C18	-1.612	-0.785	1.155
H19	-2.858	0.315	-1.233
C20	1.017	1.564	1.308
C21	-0.083	0.697	-0.670
H22	-3.074	-1.431	-1.460

Bonds of each atom but hydrogen, with their lengths:
N4: C16 1.458, C20 1.356, C21 1.449
P5: C12 1.834, C18 1.832, C21 1.861
O9: C20 1.216
C12: H2 1.089, P5 1.834, H19 1.092, H22 1.089
C16: N4 1.458, H8 1.089, H15 1.090, N17 1.442
N17: H3 1.011, H14 1.012, C16 1.442
C18: H1 1.089, P5 1.832, H6 1.089, H7 1.089
C20: N4 1.356, O9 1.216, H10 1.101
C21: N4 1.449, P5 1.861, H11 1.093, H13 1.091

Double bond: O9=C20

SMILES: CP(C)CN(C=O)CN

Atoms in the order of the SMILES: C12, P5, C18, C21, N4, C20, O9, C16, N17


atom	x (Å)	y (Å)	z (Å)
H1	-0.310	3.855	0.358
H2	0.648	-3.227	0.630
O3	-1.068	-0.754	1.260
O4	0.940	3.391	-1.138
C5	0.458	-0.690	-0.550
C6	-0.390	-1.370	0.457
H7	1.220	1.034	-1.447
H8	-0.645	-3.238	-0.556
H9	0.113	1.547	1.219
C10	-0.125	1.665	0.159
H11	1.020	-1.326	-1.221
H12	-1.211	1.537	0.132
H13	-1.046	-3.269	1.181
C14	0.195	3.078	-0.241
C15	-0.366	-2.875	0.433
C16	0.568	0.640	-0.675

Bonds of each atom but hydrogen, with their lengths:
O3: C6 1.218
O4: C14 1.207
C5: C6 1.482, H11 1.082, C16 1.340
C6: O3 1.218, C5 1.482, C15 1.505
C10: H9 1.093, H12 1.094, C14 1.503, C16 1.492
C14: H1 1.103, O4 1.207, C10 1.503
C15: H2 1.091, C6 1.505, H8 1.090, H13 1.085
C16: C5 1.340, H7 1.085, C10 1.492

Double bonds: O3=C6, O4=C14, C5=C16

SMILES: CC(=O)/C=C\CC=O

Atoms in the order of the SMILES: C15, C6, O3, C5, C16, C10, C14, O4